# Reaction thermochemistry, computed (isolated molecules, 298.15 K, machine-learned potential, ±0.8 kcal/mol)

reaction: heat of reaction (kcal/mol)
C=CCCSSCc1ccco1 + nitric acid (O[N+](=O)[O-]) ⇌ C=CCCSSCc1ccc([N+](=O)[O-])o1 + water (O): -26.1